Enthalpies of isomers (computed, isolated molecules, 298.15 K)

**C6H7F3O3 (±0.9 kJ/mol)**

| isomer | relative enthalpy (kJ/mol) |
| --- | --- |
| O=C(/C=C/OC(F)(F)F)CCO | 0 |
| O=C(/C=C\OC(F)(F)F)CCO | 7 |

**C10H5BrF3N (±3 kJ/mol)**

| isomer | relative enthalpy (kJ/mol) |
| --- | --- |
| FC(F)(F)c1ccc2ccc(Br)nc2c1 | 0 |
| FC(F)(F)c1ccc2cc(Br)cnc2c1 | 9 |
| FC(F)(F)c1ccc2ccc(Br)cc2n1 | 11 |

**C7H12N2O2 (±0.9 kJ/mol)**

| isomer | relative enthalpy (kJ/mol) |
| --- | --- |
| COCC/C(=N\CC#N)OC | 0 |
| COCC/C(=N/CC#N)OC | 17 |

**C11H14O (±0.9 kJ/mol)**

| isomer | relative enthalpy (kJ/mol) |
| --- | --- |
| C#CC/C=C\OCC(=C)CC=C | 0 |
| C#CC/C=C/OCC(=C)CC=C | 1 |

**C7H13NO2 (±0.8 kJ/mol)**

| isomer | relative enthalpy (kJ/mol) |
| --- | --- |
| CC(=O)C/C=C(\O)CCN | 0 |
| CC(=O)C/C=C(/O)CCN | 8 |

**C10H14O (±0.9 kJ/mol)**

| isomer | relative enthalpy (kJ/mol) |
| --- | --- |
| C#CC/C=C/[C@H](CC)OC=C | 0 |
| C#CC/C=C\[C@H](CC)OC=C | 5 |